**Effects of one substituent (calculated, gas phase, 298.15 K, from a machine-learned potential, ±0.4 kcal/mol)**

**Bond dissociation enthalpy**

| substituent | molecule | product | bond dissociation enthalpy (kcal/mol) |
| --- | --- | --- | --- |
| methyl | C=CCCC(C)CO | C=CCCC(C)[CH]O + [H] | 94.2 |
| methylsulfonyl | C=CCCC(CO)S(C)(=O)=O | C=CCCC([CH]O)S(C)(=O)=O + [H] | 94.3 |
| ethyl | C=CCCC(CC)CO | C=CCCC([CH]O)CC + [H] | 94.6 |
| vinyl | C=CCCC(C=C)CO | C=CCCC([CH]O)C=C + [H] | 94.9 |
| H | C=CCCCCO | C=CCCC[CH]O + [H] | 95.0 |
| 4-aminophenyl | C=CCCC(CO)c1ccc(N)cc1 | C=CCCC([CH]O)c1ccc(N)cc1 + [H] | 95.9 |

**Deprotonation enthalpy**

| substituent | molecule | product | deprotonation enthalpy (kcal/mol) |
| --- | --- | --- | --- |
| carboxy | O=C(O)C(=O)CF | O=C(O)C(=O)[CH-]F | 334.4 |
| 2-hydroxyethyl | O=C(CF)CCO | O=C([CH-]F)CCO | 353.3 |
| 2-oxopropyl | CC(=O)CC(=O)CF | CC(=O)CC(=O)[CH-]F | 354.5 |
| fluoro | O=C(F)CF | O=C(F)[CH-]F | 357.7 |
| methoxymethyl | COCC(=O)CF | COCC(=O)[CH-]F | 359.5 |
| H | O=CCF | O=C[CH-]F | 361.5 |
| ethyl | CCC(=O)CF | CCC(=O)[CH-]F | 364.9 |
| methoxy | COC(=O)CF | COC(=O)[CH-]F | 370.6 |